Distorted molecules, calculated positions (bohr) and forces (hartree/bohr, ±0.00018). Atoms in the order of the SMILES, hydrogens last

**CS(=O)(=O)CBS**

Energy above the relaxed shape: 0.0084 hartree

C1: at (-3.117, 2.084, 2.147); force (-0.0127, -0.0014, 0.0395)
S2: at (0.039, 1.429, 1.453); force (0.0066, 0.0122, -0.0212)
O3: at (1.084, 0.079, 3.536); force (0.0056, -0.0045, 0.0080)
O4: at (1.164, 3.765, 0.587); force (-0.0048, -0.0143, 0.0063)
C5: at (-0.151, -0.687, -1.184); force (-0.0204, 0.0314, -0.0102)
B6: at (2.490, -1.675, -1.918); force (0.0326, 0.0355, 0.0055)
S7: at (2.798, -4.733, -2.998); force (0.0089, -0.0226, -0.0099)
H8: at (-4.163, 0.384, 2.749); force (0.0096, 0.0040, -0.0034)
H9: at (-3.072, 3.396, 3.825); force (0.0003, -0.0109, -0.0203)
H10: at (-4.074, 2.905, 0.585); force (-0.0042, 0.0109, -0.0133)
H11: at (-0.988, 0.552, -2.764); force (0.0114, -0.0217, 0.0204)
H12: at (-1.423, -2.183, -0.648); force (-0.0096, -0.0045, -0.0005)
H13: at (4.323, -0.232, -1.734); force (-0.0155, -0.0152, -0.0033)
H14: at (5.307, -4.759, -3.502); force (-0.0080, 0.0012, 0.0024)

**CCC(=O)CC(=O)C(F)(F)F**

Energy above the relaxed shape: 0.0061 hartree

C1: at (0.181, -5.512, 1.138); force (0.0012, -0.0109, 0.0062)
C2: at (1.037, -2.909, 0.491); force (0.0197, 0.0229, -0.0260)
C3: at (-0.438, -0.844, 1.779); force (0.0411, 0.0123, -0.0397)
O4: at (-1.944, -1.279, 3.343); force (-0.0433, -0.0071, 0.0429)
C5: at (0.193, 1.896, 1.005); force (-0.0131, -0.0052, 0.0143)
C6: at (-1.025, 2.558, -1.482); force (0.0085, 0.0010, 0.0165)
O7: at (-2.279, 1.149, -2.718); force (-0.0070, -0.0044, -0.0084)
C8: at (-0.466, 5.252, -2.373); force (-0.0141, 0.0035, -0.0225)
F9: at (-1.799, 5.799, -4.438); force (0.0048, -0.0030, 0.0000)
F10: at (1.968, 5.493, -2.889); force (0.0123, -0.0022, -0.0044)
F11: at (-1.032, 6.966, -0.672); force (-0.0048, 0.0077, 0.0181)
H12: at (0.365, -5.892, 3.159); force (-0.0007, 0.0004, -0.0039)
H13: at (-1.760, -5.818, 0.604); force (-0.0085, 0.0023, 0.0007)
H14: at (1.259, -6.895, 0.092); force (0.0060, -0.0037, -0.0003)
H15: at (3.065, -2.558, 0.959); force (-0.0117, -0.0049, -0.0001)
H16: at (0.969, -2.524, -1.605); force (-0.0020, -0.0050, 0.0187)
H17: at (2.211, 2.145, 0.838); force (0.0077, 0.0024, -0.0010)
H18: at (-0.507, 3.173, 2.519); force (0.0041, -0.0064, -0.0112)

**CC(=O)/C=C/[N+](=O)[O-]**

Energy above the relaxed shape: 0.0219 hartree

C1: at (-2.825, 2.116, 2.910); force (0.1543, -0.1197, 0.0115)
C2: at (-1.744, 1.446, 0.272); force (-0.0241, 0.0175, 0.0115)
O3: at (-2.753, 2.331, -1.581); force (0.0034, -0.0022, -0.0081)
C4: at (0.492, -0.270, 0.033); force (-0.0021, 0.0013, 0.0073)
C5: at (1.278, -0.986, -2.240); force (-0.0014, 0.0008, -0.0004)
N6: at (3.433, -2.678, -2.513); force (-0.0001, 0.0003, 0.0000)
O7: at (4.576, -3.341, -0.621); force (0.0001, -0.0002, 0.0006)
O8: at (3.935, -3.318, -4.677); force (-0.0001, 0.0002, -0.0003)
H9: at (-1.107, 2.817, 4.008); force (-0.0264, 0.0005, -0.0102)
H10: at (-3.125, 0.192, 3.841); force (-0.0065, 0.0266, -0.0086)
H11: at (-4.254, 3.217, 2.876); force (-0.0976, 0.0753, -0.0037)
H12: at (1.458, -0.944, 1.702); force (0.0002, -0.0002, 0.0000)
H13: at (0.439, -0.438, -4.014); force (0.0002, -0.0001, 0.0003)

**O[C@@H](S)OC(F)(F)F**

Energy above the relaxed shape: 0.0837 hartree

O1: at (-0.493, 3.234, -0.071); force (-0.0284, 0.1359, -0.1175)
C2: at (-0.635, 0.990, 0.710); force (0.0365, -0.0535, 0.0427)
S3: at (-3.424, 0.326, 2.014); force (-0.0905, -0.0995, -0.0027)
O4: at (-0.402, -0.926, -1.042); force (0.0054, -0.0640, -0.0601)
C5: at (1.962, -2.114, -1.350); force (-0.0395, 0.0150, -0.0080)
F6: at (2.138, -3.839, -3.271); force (-0.0189, 0.0361, 0.0243)
F7: at (2.597, -3.245, 0.695); force (0.0068, -0.0316, 0.0351)
F8: at (3.523, -0.285, -1.654); force (0.0450, 0.0244, -0.0252)
H9: at (-1.947, 3.702, -1.642); force (0.0616, -0.0291, 0.0745)
H10: at (0.719, 0.629, 2.171); force (0.0218, 0.0096, 0.0056)
H11: at (-4.124, 2.102, 3.386); force (0.0003, 0.0568, 0.0314)